Distorted molecules, calculated positions (Å) and forces (eV/Å, ±0.009). Atoms in the order of the SMILES, hydrogens last

**C=C[C@@H](OC(=O)CCCl)B(O)O**

Energy above the relaxed shape: 0.381 eV

atom x y z Fx Fy Fz
C1 0.315 -3.190 1.396 -0.305 -0.223 -0.026
C2 0.050 -2.104 0.679 0.058 0.502 -0.486
C3 0.449 -0.735 1.121 -0.099 0.202 0.358
O4 1.063 -0.002 0.041 2.255 -0.048 0.358
C5 0.299 0.529 -0.861 -3.729 -1.281 0.557
O6 -0.926 0.359 -0.775 1.191 0.668 -0.633
C7 0.981 1.196 -1.983 -0.440 0.384 -0.529
C8 0.123 2.252 -2.626 -1.161 -0.231 0.882
Cl9 -0.116 3.627 -1.497 0.016 -0.099 -0.119
B10 -0.757 0.119 1.733 0.290 0.036 -0.084
O11 -1.870 -0.472 2.225 -0.126 2.899 0.676
O12 -0.517 1.440 1.911 -2.041 1.292 1.046
H13 -0.062 -4.142 1.088 -0.092 -0.423 -0.180
H14 0.852 -3.185 2.331 0.144 0.262 0.055
H15 -0.508 -2.128 -0.271 0.252 -0.232 0.596
H16 1.245 -0.791 1.885 -0.279 -0.049 -0.368
H17 1.215 0.451 -2.735 0.221 -0.263 -0.053
H18 1.862 1.630 -1.599 1.256 0.375 0.177
H19 -0.870 1.850 -2.845 0.181 0.121 0.111
H20 0.529 2.664 -3.511 0.627 0.275 -0.783
H21 -1.912 -1.362 2.041 -0.187 -2.962 -0.583
H22 -1.324 1.919 2.306 1.966 -1.206 -0.974

**CS/C=C/C=N\c1ccc(N)cc1**

Energy above the relaxed shape: 2.836 eV

atom x y z Fx Fy Fz
C1 0.015 -2.386 -2.566 0.001 -0.010 -0.009
S2 -1.119 -1.673 -3.760 -0.013 0.005 -0.004
C3 -1.607 -0.224 -2.955 0.026 -0.019 0.021
C4 -1.212 0.232 -1.752 -0.013 -0.010 -0.013
C5 -1.734 1.489 -1.240 -0.034 0.054 0.017
N6 -1.435 2.056 -0.131 -0.080 -0.148 0.048
C7 -0.501 1.410 0.717 -1.406 0.542 -0.846
C8 -0.924 0.482 1.666 -0.178 -0.071 0.017
C9 -0.009 -0.119 2.522 -0.879 -0.943 0.876
C10 1.347 0.197 2.454 -3.454 -4.697 4.346
N11 2.260 -0.363 3.361 0.286 0.552 -0.462
C12 1.450 1.056 1.529 14.506 3.249 -0.429
C13 0.851 1.740 0.657 -5.725 2.497 -3.945
H14 -0.497 -2.599 -1.630 -0.005 -0.003 0.006
H15 0.374 -3.314 -3.003 -0.002 0.011 0.008
H16 0.856 -1.719 -2.388 0.015 0.005 -0.002
H17 -2.319 0.347 -3.540 -0.015 0.011 -0.011
H18 -0.503 -0.308 -1.142 0.003 -0.011 0.002
H19 -2.454 2.006 -1.871 0.009 0.012 -0.023
H20 -1.974 0.233 1.731 0.026 0.014 -0.004
H21 -0.355 -0.836 3.257 -0.203 -0.045 0.012
H22 3.203 -0.403 3.009 0.060 0.089 -0.059
H23 1.977 -1.262 3.714 -0.109 0.028 -0.098
H24 2.812 1.405 1.452 -3.235 -0.922 0.247
H25 1.184 2.471 -0.067 0.418 -0.189 0.305